Calculated bond strengths (gas phase, 298.15 K, from a machine-learned potential, ±0.017 eV)

C[SiH2]C1CC1:

bond	radicals formed	bond dissociation enthalpy (eV)
C-Si	[CH3] + [SiH2]C1CC1	3.905
Si-H	C[SiH]C1CC1 + [H]	4.040
C-Si	C[SiH2] + [CH]1CC1	4.208
C-H	[CH2][SiH2]C1CC1 + [H]	4.391
C-H	C[SiH2][C]1CC1 + [H]	4.443
C-H	C[SiH2]C1[CH]C1 + [H]	4.674

C[SiH2]C1CO1:

bond	radicals formed	bond dissociation enthalpy (eV)
C-Si	C[SiH2] + [CH]1CO1	3.903
C-Si	[CH3] + [SiH2]C1CO1	3.930
Si-H	C[SiH]C1CO1 + [H]	4.037
C-H	C[SiH2][C]1CO1 + [H]	4.185
C-H	[CH2][SiH2]C1CO1 + [H]	4.396
C-H	C[SiH2]C1[CH]O1 + [H]	4.487